Distorted molecules, calculated positions (Å), relaxed positions (Å), forces (meV/Å, ±9) and work on the way back, half of force times distance (meV). Atoms in the order of the SMILES, hydrogens last

# N#CC[C@H]1C(=O)OC[C@H]1C=O

atom x y z x0 y0 z0 Fx Fy Fz work
N1 -2.357 1.566 -2.071 -2.331 1.555 -2.057 1928 -486 5173 64
C2 -1.967 1.391 -0.932 -1.994 1.318 -0.977 -3373 933 -8709 207
C3 -1.579 0.968 0.313 -1.495 0.981 0.355 2292 -994 2812 149
C4 -0.069 0.699 0.263 0.006 0.714 0.296 2201 -1103 -255 70
C5 0.678 0.275 1.514 0.561 0.228 1.622 -7182 1033 7546 803
O6 0.200 0.446 2.749 0.162 0.474 2.718 2600 -68 -5992 43
O7 1.577 -0.587 1.323 1.646 -0.554 1.383 3987 -1603 -1006 81
C8 1.953 -0.661 -0.063 1.888 -0.646 -0.026 -6803 13557 2849 375
C9 0.506 -0.415 -0.771 0.537 -0.325 -0.687 2100 4413 1390 290
C10 -0.160 -1.675 -0.775 -0.266 -1.604 -0.740 -7906 985 6796 573
O11 -1.199 -1.941 0.126 -1.067 -1.931 0.099 5990 1140 -4804 466
H12 -2.004 0.014 0.617 -2.024 0.106 0.722 -551 291 22 20
H13 -1.786 1.780 0.988 -1.689 1.804 1.039 -19 -35 834 20
H14 0.520 1.586 0.075 0.523 1.655 0.081 -281 763 -941 23
H15 2.169 -1.460 -0.290 2.258 -1.646 -0.234 4573 -14498 -3303 1459
H16 2.651 0.069 -0.419 2.644 0.086 -0.308 388 567 427 27
H17 0.748 0.189 -1.689 0.672 0.058 -1.697 -736 -1555 170 129
H18 -0.001 -2.302 -1.522 -0.031 -2.270 -1.589 790 -3338 -3006 35

Sum of the work: 4835 meV. Energy above the relaxed shape: 4728 meV

# C#CCC(=O)/N=C/S(C)(=O)=O

atom x y z x0 y0 z0 Fx Fy Fz work
C1 1.398 -0.580 2.605 1.398 -0.580 2.605 -194 3986 -1933 0
C2 1.340 0.508 2.091 1.340 0.508 2.091 6 -81 26 0
C3 1.257 1.792 1.403 1.257 1.792 1.403 10 -1 34 0
C4 1.109 1.630 -0.100 1.109 1.630 -0.100 2 -1 -9 0
O5 1.737 2.263 -0.904 1.737 2.263 -0.904 3 2 -9 0
N6 0.080 0.734 -0.475 0.080 0.734 -0.475 2 42 20 0
C7 0.392 -0.413 -0.891 0.392 -0.413 -0.891 3 -53 -14 0
S8 -0.869 -1.580 -1.362 -0.869 -1.580 -1.362 24 -25 -77 0
C9 -2.366 -0.677 -1.183 -2.366 -0.677 -1.183 -25 6 -6 0
O10 -0.824 -2.627 -0.386 -0.824 -2.627 -0.386 -3 8 -3 0
O11 -0.653 -1.874 -2.747 -0.653 -1.874 -2.747 -10 17 67 0
H12 1.439 -1.458 3.032 1.443 -1.535 3.069 192 -3901 1898 186
H13 2.144 2.397 1.578 2.144 2.397 1.578 -13 -9 -8 0
H14 0.388 2.347 1.763 0.388 2.347 1.763 -8 7 -2 0
H15 1.403 -0.812 -0.995 1.403 -0.812 -0.995 -8 5 2 0
H16 -2.479 -0.370 -0.148 -2.479 -0.370 -0.148 -1 -3 3 0
H17 -3.147 -1.381 -1.467 -3.147 -1.381 -1.467 15 11 5 0
H18 -2.353 0.177 -1.853 -2.353 0.177 -1.853 2 -11 5 0

Sum of the work: 186 meV. Energy above the relaxed shape: 170 meV